Bonds broken and formed (computed, gas phase, 298.15 K, bond dissociation enthalpies in kJ/mol, machine-learned potential, ±2 kJ/mol):

C=C(C)c1cncs1 + water, O → Oc1cncs1 + propene, C=CC; broken C-C in C=C(C)c1cncs1 504, O-H in water, O 496; formed C-O in Oc1cncs1 462, C-H in propene, C=CC 450; ΔH 1000 - 912 = 88 kJ/mol

CC(=O)Oc1cncs1 + hydrogen peroxide, OO → Oc1cncs1 + peracetic acid, CC(=O)OO; broken C-O in CC(=O)Oc1cncs1 416, O-O in hydrogen peroxide, OO 210; formed C-O in Oc1cncs1 462, O-O in peracetic acid, CC(=O)OO 192; ΔH 626 - 654 = -28 kJ/mol

CCc1cncs1 + chloromethane, CCl → methane, C + CCc1scnc1Cl; broken H-C in CCc1cncs1 479, C-Cl in chloromethane, CCl 350; formed H-C in methane, C 438, C-Cl in CCc1scnc1Cl 409; ΔH 829 - 847 = -18 kJ/mol